Computed electron affinities of radicals (isolated molecules, 298.15 K, ±0.5 kcal/mol)

| radical | anion | electron affinity (kcal/mol) |
| --- | --- | --- |
| [CH2]C(=O)OC(C)c1ccc(N)cc1 | [CH2-]C(=O)OC(C)c1ccc(N)cc1 | 42.2 |
| CC(=O)OC(C)c1ccc([NH])cc1 | CC(=O)OC(C)c1ccc([NH-])cc1 | 42.8 |
| [CH2]S(=O)C1C2CC21 | [CH2-]S(=O)C1C2CC21 | 41.2 |
| CS(=O)[C]1C2CC12 | CS(=O)[C-]1C2CC12 | 35.1 |
| CC(C)CC(=N[O])C(N)=O | CC(C)CC(=N[O-])C(N)=O | 55.0 |
| CC(C)CC(=NO)C([NH])=O | CC(C)CC(=NO)C([NH-])=O | 71.3 |
| COc1ccc(CC[CH]C(=O)O)cc1 | COc1ccc(CC[CH-]C(=O)O)cc1 | 42.8 |
| COc1ccc(CCCC([O])=O)cc1 | COc1ccc(CCCC(=O)[O-])cc1 | 80.9 |
| O=C(F)[CH]CC(=O)c1ccc([N+](=O)[O-])cc1 | O=C(F)[CH-]CC(=O)c1ccc([N+](=O)[O-])cc1 | 69.3 |
| O=C(F)C[CH]C(=O)c1ccc([N+](=O)[O-])cc1 | O=C(F)C[CH-]C(=O)c1ccc([N+](=O)[O-])cc1 | 67.7 |
| COc1cc(C#N)c(C([O])=O)o1 | COc1cc(C#N)c(C(=O)[O-])o1 | 94.7 |
| [CH2]C(=O)Nc1nnc[nH]1 | [CH2-]C(=O)Nc1nnc[nH]1 | 57.3 |
| CC(=O)NC1=NN=C[N]1 | CC(=O)Nc1nnc[n-]1 | 77.1 |
| [CH2]C(=O)OC(C)Cc1ccc(Cl)cc1 | [CH2-]C(=O)OC(C)Cc1ccc(Cl)cc1 | 48.0 |
| [C]#Cc1cc2cccc(C#C)c2[nH]1 | [C-]#Cc1cc2cccc(C#C)c2[nH]1 | 75.1 |
| [C]#Cc1cccc2cc(C#C)[nH]c12 | [C-]#Cc1cccc2cc(C#C)[nH]c12 | 76.6 |
| C#CC1=Cc2cccc(C#C)c2[N]1 | C#Cc1cc2cccc(C#C)c2[n-]1 | 67.8 |
| [NH]CC1CC(N)OC1=O | [NH-]CC1CC(N)OC1=O | 38.3 |
| NC[C]1CC(N)OC1=O | NC[C-]1CC(N)OC1=O | 41.8 |
| CCCC([NH])CC(=O)OC | CCCC([NH-])CC(=O)OC | 27.7 |
| CCCC(N)[CH]C(=O)OC | CCCC(N)[CH-]C(=O)OC | 42.4 |